Calculated electron affinities of radicals (gas phase, 298.15 K, from a machine-learned potential, ±0.4 kcal/mol)

{"radical": "CCCC=N[CH]C=O", "anion": "CCCC=N[CH-]C=O", "electron_affinity_kcal_per_mol": 45.9}
{"radical": "CCCC=NC[S]", "anion": "CCCC=NC[S-]", "electron_affinity_kcal_per_mol": 50.7}